# Reaction thermochemistry (computed, isolated molecules, 298.15 K, ±2 to 6 kJ/mol)

reaction	type	heat of reaction (kJ/mol)
O=C(S)C1CCCCC1 + ClCl -> O=C(S)C1CCC(Cl)CC1 + Cl	chlorination of a saturated carbon	-133.3
O=C(S)C1CCCCC1 + ClCl -> O=C(S)C1CCCC(Cl)C1 + Cl	chlorination of a saturated carbon	-133.1
O=C(S)C1CCCCC1 + C -> CC1CCCCC1 + O=CS	exchange of groups with methane	41.7
O=C(S)c1ncno1 + O[N+](=O)[O-] -> O=C(S)c1nc([N+](=O)[O-])no1 + O	nitration of the aromatic ring with nitric acid	-65.9
O=C(S)c1ncno1 + C -> Cc1ncno1 + O=CS	exchange of groups with methane	-2.7
O=C(S)c1ncno1 + ClCl -> O=C(S)c1nc(Cl)no1 + Cl	chlorination of the aromatic ring	-103.3
O=C(c1c([N+](=O)[O-])cc(O)c2ccoc12)C(F)(F)F + CN -> CN=C(c1c([N+](=O)[O-])cc(O)c2ccoc12)C(F)(F)F + O	imine formation with methylamine	-29.0
O=C(c1c([N+](=O)[O-])cc(O)c2ccoc12)C(F)(F)F + C -> Cc1c([N+](=O)[O-])cc(O)c2ccoc12 + O=CC(F)(F)F	exchange of groups with methane	20.4
O=C(c1c([N+](=O)[O-])cc(O)c2ccoc12)C(F)(F)F + 3 [H][H] -> Nc1cc(O)c2ccoc2c1C(=O)C(F)(F)F + 2 O	reduction of the nitro group with hydrogen	-499.3
O=C(c1c([N+](=O)[O-])cc(O)c2ccoc12)C(F)(F)F + C -> CC(F)(F)F + O=Cc1c([N+](=O)[O-])cc(O)c2ccoc12	exchange of groups with methane	-19.1
O=C(c1c([N+](=O)[O-])cc(O)c2ccoc12)C(F)(F)F + NO -> O=[N+]([O-])c1cc(O)c2ccoc2c1C(=NO)C(F)(F)F + O	oxime formation	-53.5
O=C(c1c([N+](=O)[O-])cc(O)c2ccoc12)C(F)(F)F + C#N -> N#CC(O)(c1c([N+](=O)[O-])cc(O)c2ccoc12)C(F)(F)F	addition of hydrogen cyanide to the carbonyl group	-23.4
O=C(c1c([N+](=O)[O-])cc(O)c2ccoc12)C(F)(F)F + O[N+](=O)[O-] -> O=C(c1c([N+](=O)[O-])cc(O)c2c([N+](=O)[O-])coc12)C(F)(F)F + O	nitration of the aromatic ring with nitric acid	-113.2
O=C(c1c([N+](=O)[O-])cc(O)c2ccoc12)C(F)(F)F + ClCl -> O=C(c1c([N+](=O)[O-])c(Cl)c(O)c2ccoc12)C(F)(F)F + Cl	chlorination of the aromatic ring	-94.4
O=C(c1c[nH]cn1)N1CCCSC1 + ClCl -> O=C(c1c[nH]c(Cl)n1)N1CCCSC1 + Cl	chlorination of the aromatic ring	-112.9
O=C(c1c[nH]cn1)N1CCCSC1 + ClCl -> O=C(c1c[nH]cn1)N1CSCC(Cl)C1 + Cl	chlorination of a saturated carbon	-129.1
O=C(c1c[nH]cn1)N1CCCSC1 + O[N+](=O)[O-] -> O=C(c1c[nH]c([N+](=O)[O-])n1)N1CCCSC1 + O	nitration of the aromatic ring with nitric acid	-107.4
O=C(c1c[nH]cn1)N1CCCSC1 + C -> Cc1c[nH]cn1 + O=CN1CCCSC1	exchange of groups with methane	30.1
O=C(c1c[nH]cn1)N1CCCSC1 + OO -> O=C(c1c[nH]cn1)N1CCCS(=O)C1 + O	oxidation of the sulfur atom with hydrogen peroxide	-218.8
O=C(c1c[nH]cn1)N1CCCSC1 + ClCl -> O=C(c1nc[nH]c1Cl)N1CCCSC1 + Cl	chlorination of the aromatic ring	-96.1
O=C(c1c[nH]cn1)N1CCCSC1 + O[N+](=O)[O-] -> O=C(c1nc[nH]c1[N+](=O)[O-])N1CCCSC1 + O	nitration of the aromatic ring with nitric acid	-94.6
O=C(c1c[nH]cn1)N1CCCSC1 + ClCl -> O=C(c1c[nH]cn1)N1CSCCC1Cl + Cl	chlorination of a saturated carbon	-131.7
O=C(c1cc(NO)c2ccccc2c1)N(c1ccncn1)C(F)F + C -> Cc1cc(NO)c2ccccc2c1 + O=CN(c1ccncn1)C(F)F	exchange of groups with methane	20.0
O=C(c1cc(NO)c2ccccc2c1)N(c1ccncn1)C(F)F + O[N+](=O)[O-] -> O=C(c1cc(NO)c2ccccc2c1[N+](=O)[O-])N(c1ccncn1)C(F)F + O	nitration of the aromatic ring with nitric acid	-95.7
O=C(c1cc(NO)c2ccccc2c1)N(c1ccncn1)C(F)F + ClCl -> O=C(c1cc(NO)c2ccccc2c1)N(c1ccncn1)C(F)(F)Cl + Cl	chlorination of a saturated carbon	-92.6
O=C(c1cc(NO)c2ccccc2c1)N(c1ccncn1)C(F)F + O[N+](=O)[O-] -> O=C(c1cc(NO)c2ccccc2c1)N(c1ncncc1[N+](=O)[O-])C(F)F + O	nitration of the aromatic ring with nitric acid	-90.1
O=C(c1cc(NO)c2ccccc2c1)N(c1ccncn1)C(F)F + O -> FC(F)Nc1ccncn1 + O=C(O)c1cc(NO)c2ccccc2c1	hydrolysis of the C(=O)-N bond	-34.1
O=C(c1cc(NO)c2ccccc2c1)N(c1ccncn1)C(F)F + ClCl -> O=C(c1cc(NO)c2cccc(Cl)c2c1)N(c1ccncn1)C(F)F + Cl	chlorination of the aromatic ring	-113.3
O=C(c1cc(NO)c2ccccc2c1)N(c1ccncn1)C(F)F + ClCl -> O=C(c1cc(NO)c2ccccc2c1)N(c1ncncc1Cl)C(F)F + Cl	chlorination of the aromatic ring	-100.5
O=C(c1cc[nH]c1)c1cccs1 + O[N+](=O)[O-] -> O=C(c1cc[nH]c1)c1ccc([N+](=O)[O-])s1 + O	nitration of the aromatic ring with nitric acid	-107.8
O=C(c1cc[nH]c1)c1cccs1 + CO -> COC(O)(c1cc[nH]c1)c1cccs1	addition of methanol to the carbonyl group	-13.5
O=C(c1cc[nH]c1)c1cccs1 + ClCl -> O=C(c1cccs1)c1c[nH]cc1Cl + Cl	chlorination of the aromatic ring	-103.3
O=C(c1cc[nH]c1)c1cccs1 + C#N -> N#CC(O)(c1cc[nH]c1)c1cccs1	addition of hydrogen cyanide to the carbonyl group	-13.6
O=C(c1cc[nH]c1)c1cccs1 + O[N+](=O)[O-] -> O=C(c1cccs1)c1c[nH]cc1[N+](=O)[O-] + O	nitration of the aromatic ring with nitric acid	-108.2
O=C(c1cc[nH]c1)c1cccs1 + O -> OC(O)(c1cc[nH]c1)c1cccs1	hydration of the carbonyl group	5.1
O=C(c1cc[nH]c1)c1cccs1 + [H][H] -> OC(c1cc[nH]c1)c1cccs1	hydrogenation of the C=O bond	-31.9
O=C(c1cc[nH]c1)c1cccs1 + ClCl -> O=C(c1cc[nH]c1)c1cc(Cl)cs1 + Cl	chlorination of the aromatic ring	-115.7
O=C(c1ccc(C(=O)C(F)F)cc1)c1ccoc1 + O[N+](=O)[O-] -> O=C(c1ccoc1)c1ccc(C(=O)C(F)F)cc1[N+](=O)[O-] + O	nitration of the aromatic ring with nitric acid	-100.1
O=C(c1ccc(C(=O)C(F)F)cc1)c1ccoc1 + CO -> COC(O)(c1ccc(C(=O)C(F)F)cc1)c1ccoc1	addition of methanol to the carbonyl group	-27.2
O=C(c1ccc(C(=O)C(F)F)cc1)c1ccoc1 + ClCl -> O=C(c1ccc(C(=O)C(F)(F)Cl)cc1)c1ccoc1 + Cl	chlorination of a saturated carbon	-116.0
O=C(c1ccc(C(=O)C(F)F)cc1)c1ccoc1 + ClCl -> O=C(c1ccoc1)c1ccc(C(=O)C(F)F)cc1Cl + Cl	chlorination of the aromatic ring	-108.4
O=C(c1ccc(C(=O)C(F)F)cc1)c1ccoc1 + C#N -> N#CC(O)(c1ccc(C(=O)c2ccoc2)cc1)C(F)F	addition of hydrogen cyanide to the carbonyl group	-46.4
O=C(c1ccc(C(=O)C(F)F)cc1)c1ccoc1 + O -> O=C(c1ccc(C(O)(O)C(F)F)cc1)c1ccoc1	hydration of the carbonyl group	-34.9
O=C(c1ccc(C(=O)C(F)F)cc1)c1ccoc1 + ClCl -> O=C(c1ccc(C(=O)C(F)F)cc1)c1cocc1Cl + Cl	chlorination of the aromatic ring	-97.5
O=C(c1ccc(C(=O)C(F)F)cc1)c1ccoc1 + C -> CC(=O)c1ccc(C(=O)c2ccoc2)cc1 + FCF	exchange of groups with methane	-1.1
O=C(c1ccc2ccccc2c1)c1nsc2ccccc12 + ClCl -> O=C(c1ccc2ccccc2c1)c1nsc2c(Cl)cccc12 + Cl	chlorination of the aromatic ring	-121.1
O=C(c1ccc2ccccc2c1)c1nsc2ccccc12 + CN -> CN=C(c1ccc2ccccc2c1)c1nsc2ccccc12 + O	imine formation with methylamine	-8.6
O=C(c1ccc2ccccc2c1)c1nsc2ccccc12 + O -> OC(O)(c1ccc2ccccc2c1)c1nsc2ccccc12	hydration of the carbonyl group	-14.9
O=C(c1ccc2ccccc2c1)c1nsc2ccccc12 + C#N -> N#CC(O)(c1ccc2ccccc2c1)c1nsc2ccccc12	addition of hydrogen cyanide to the carbonyl group	-36.2
O=C(c1ccc2ccccc2c1)c1nsc2ccccc12 + O[N+](=O)[O-] -> O=C(c1ccc2ccccc2c1)c1nsc2ccc([N+](=O)[O-])cc12 + O	nitration of the aromatic ring with nitric acid	-121.7
O=C(c1ccc2ccccc2c1)c1nsc2ccccc12 + C -> Cc1nsc2ccccc12 + O=Cc1ccc2ccccc2c1	exchange of groups with methane	24.3
O=C(c1ccc2ccccc2c1)c1nsc2ccccc12 + C -> Cc1ccc2ccccc2c1 + O=Cc1nsc2ccccc12	exchange of groups with methane	35.7
O=C(c1ccc2ccccc2c1)c1nsc2ccccc12 + O[N+](=O)[O-] -> O=C(c1cc([N+](=O)[O-])c2ccccc2c1)c1nsc2ccccc12 + O	nitration of the aromatic ring with nitric acid	-109.8
O=C(c1cccc(OC(F)(F)F)n1)C1CCCO1 + O[N+](=O)[O-] -> O=C(c1nc(OC(F)(F)F)ccc1[N+](=O)[O-])C1CCCO1 + O	nitration of the aromatic ring with nitric acid	-96.0
O=C(c1cccc(OC(F)(F)F)n1)C1CCCO1 + O -> OC(O)(c1cccc(OC(F)(F)F)n1)C1CCCO1	hydration of the carbonyl group	-35.5
O=C(c1cccc(OC(F)(F)F)n1)C1CCCO1 + C -> CC1CCCO1 + O=Cc1cccc(OC(F)(F)F)n1	exchange of groups with methane	29.9
O=C(c1cccc(OC(F)(F)F)n1)C1CCCO1 + ClCl -> O=C(c1nc(OC(F)(F)F)ccc1Cl)C1CCCO1 + Cl	chlorination of the aromatic ring	-98.0
O=C(c1cccc(OC(F)(F)F)n1)C1CCCO1 + ClCl -> O=C(c1cc(Cl)cc(OC(F)(F)F)n1)C1CCCO1 + Cl	chlorination of the aromatic ring	-117.2
O=C(c1cccc(OC(F)(F)F)n1)C1CCCO1 + C#N -> N#CC(O)(c1cccc(OC(F)(F)F)n1)C1CCCO1	addition of hydrogen cyanide to the carbonyl group	-56.9
O=C(c1cccc(OC(F)(F)F)n1)C1CCCO1 + ClCl -> O=C(c1cccc(OC(F)(F)F)n1)C1CC(Cl)CO1 + Cl	chlorination of a saturated carbon	-123.7
O=C(c1cccc2ccccc12)N(c1cc[nH]c1)C(F)F + O -> FC(F)Nc1cc[nH]c1 + O=C(O)c1cccc2ccccc12	hydrolysis of the C(=O)-N bond	3.5
O=C(c1cccc2ccccc12)N(c1cc[nH]c1)C(F)F + O[N+](=O)[O-] -> O=C(c1cc([N+](=O)[O-])cc2ccccc12)N(c1cc[nH]c1)C(F)F + O	nitration of the aromatic ring with nitric acid	-125.3
O=C(c1cccc2ccccc12)N(c1cc[nH]c1)C(F)F + C -> Cc1cccc2ccccc12 + O=CN(c1cc[nH]c1)C(F)F	exchange of groups with methane	28.5
O=C(c1cccc2ccccc12)N(c1cc[nH]c1)C(F)F + ClCl -> O=C(c1cccc2ccccc12)N(c1cc[nH]c1)C(F)(F)Cl + Cl	chlorination of a saturated carbon	-96.0
O=C(c1cccc2ccccc12)N(c1cc[nH]c1)C(F)F + O[N+](=O)[O-] -> O=C(c1c([N+](=O)[O-])ccc2ccccc12)N(c1cc[nH]c1)C(F)F + O	nitration of the aromatic ring with nitric acid	-124.8
O=C(c1cccc2ccccc12)N(c1cc[nH]c1)C(F)F + ClCl -> O=C(c1cccc2c(Cl)cccc12)N(c1cc[nH]c1)C(F)F + Cl	chlorination of the aromatic ring	-121.4
O=C(c1cccc2ccccc12)N(c1cc[nH]c1)C(F)F + ClCl -> O=C(c1ccc(Cl)c2ccccc12)N(c1cc[nH]c1)C(F)F + Cl	chlorination of the aromatic ring	-121.4
O=C(c1cccc2ccccc12)n1cncn1 + C -> Cc1cccc2ccccc12 + O=Cn1cncn1	exchange of groups with methane	23.8
O=C(c1cccc2ccccc12)n1cncn1 + O[N+](=O)[O-] -> O=C(c1cc([N+](=O)[O-])cc2ccccc12)n1cncn1 + O	nitration of the aromatic ring with nitric acid	-122.7
O=C(c1cccc2ccccc12)n1cncn1 + [H][H] -> OC(c1cccc2ccccc12)n1cncn1	hydrogenation of the C=O bond	-56.0
O=C(c1cccc2ccccc12)n1cncn1 + NO -> ON=C(c1cccc2ccccc12)n1cncn1 + O	oxime formation	-16.9
O=C(c1cccc2ccccc12)n1cncn1 + CO -> COC(O)(c1cccc2ccccc12)n1cncn1	addition of methanol to the carbonyl group	-25.7
O=C(c1cccc2ccccc12)n1cncn1 + O[N+](=O)[O-] -> O=C(c1cccc2c([N+](=O)[O-])cccc12)n1cncn1 + O	nitration of the aromatic ring with nitric acid	-108.1
O=C(c1cccc2ccccc12)n1cncn1 + C#N -> N#CC(O)(c1cccc2ccccc12)n1cncn1	addition of hydrogen cyanide to the carbonyl group	-8.0
O=C(c1cccc2ccccc12)n1cncn1 + ClCl -> O=C(c1ccc(Cl)c2ccccc12)n1cncn1 + Cl	chlorination of the aromatic ring	-120.5
O=C(c1ccccc1)C(CCO)c1noc(Br)n1 + O[N+](=O)[O-] -> O=C(c1cccc([N+](=O)[O-])c1)C(CCO)c1noc(Br)n1 + O	nitration of the aromatic ring with nitric acid	-123.2
O=C(c1ccccc1)C(CCO)c1noc(Br)n1 + C -> CC(=O)c1ccccc1 + OCCCc1noc(Br)n1	exchange of groups with methane	7.4
O=C(c1ccccc1)C(CCO)c1noc(Br)n1 + Cl -> O=C(c1ccccc1)C(CCO)c1noc(Cl)n1 + Br	exchange of bromine for chlorine	2.8
O=C(c1ccccc1)C(CCO)c1noc(Br)n1 + NO -> OCCC(C(=NO)c1ccccc1)c1noc(Br)n1 + O	oxime formation	-32.5
O=C(c1ccccc1)C(CCO)c1noc(Br)n1 + O[N+](=O)[O-] -> O=C(c1ccccc1[N+](=O)[O-])C(CCO)c1noc(Br)n1 + O	nitration of the aromatic ring with nitric acid	-111.3
O=C(c1ccccc1)C(CCO)c1noc(Br)n1 -> O=CCC(C(=O)c1ccccc1)c1noc(Br)n1 + [H][H]	loss of hydrogen from the alcohol	69.7
O=C(c1ccccc1)C(CCO)c1noc(Br)n1 -> C=CC(C(=O)c1ccccc1)c1noc(Br)n1 + O	loss of water	46.3